**Conformers (calculated, gas phase, atoms numbered as in the SMILES, hydrogens last, ±0.1 kcal/mol)**

COC(=O)[C@H]1CCN(C=O)C(=O)C1

{"conformer": "1", "shape": "C1-O2-C3-O4 0°; O2-C3-C5-C6 76°; C7-N8-C9-O10 1°", "relative_energy_kcal_per_mol": 0.00}
{"conformer": "2", "shape": "C1-O2-C3-O4 -1°; O2-C3-C5-C6 -103°; C7-N8-C9-O10 -2°", "relative_energy_kcal_per_mol": 0.32}
{"conformer": "3", "shape": "C1-O2-C3-O4 1°; O2-C3-C5-C6 -52°; C7-N8-C9-O10 1°", "relative_energy_kcal_per_mol": 0.98}
{"conformer": "4", "shape": "C1-O2-C3-O4 -1°; O2-C3-C5-C6 162°; C7-N8-C9-O10 2°", "relative_energy_kcal_per_mol": 1.31}
{"conformer": "5", "shape": "C1-O2-C3-O4 1°; O2-C3-C5-C6 -66°; C7-N8-C9-O10 -3°", "relative_energy_kcal_per_mol": 2.38}

NC1CCN(C(F)(F)F)CC1

{"conformer": "1", "shape": "H12-N1-C2-C3 -179°; C4-N5-C6-F7 64°; N1 on C2 equatorial; C6 on N5 equatorial", "relative_energy_kcal_per_mol": 0.00}
{"conformer": "2", "shape": "H12-N1-C2-C3 174°; C4-N5-C6-F7 -69°", "relative_energy_kcal_per_mol": 5.85}

CC(=O)COCOCOC(F)(F)F

{"conformer": "1", "shape": "C1-C2-C4-O5 -14°; C2-C4-O5-C6 171°; C4-O5-C6-O7 67°; O5-C6-O7-C8 67°; C6-O7-C8-O9 69°", "relative_energy_kcal_per_mol": 0.00}
{"conformer": "2", "shape": "C1-C2-C4-O5 177°; C2-C4-O5-C6 76°; C4-O5-C6-O7 71°; O5-C6-O7-C8 70°; C6-O7-C8-O9 73°", "relative_energy_kcal_per_mol": 0.05}
{"conformer": "3", "shape": "C1-C2-C4-O5 175°; C2-C4-O5-C6 76°; C4-O5-C6-O7 67°; O5-C6-O7-C8 61°; C6-O7-C8-O9 -89°", "relative_energy_kcal_per_mol": 0.18}
{"conformer": "4", "shape": "C1-C2-C4-O5 -171°; C2-C4-O5-C6 -77°; C4-O5-C6-O7 -71°; O5-C6-O7-C8 -66°; C6-O7-C8-O9 -76°", "relative_energy_kcal_per_mol": 0.77}
{"conformer": "5", "shape": "C1-C2-C4-O5 -15°; C2-C4-O5-C6 -87°; C4-O5-C6-O7 -73°; O5-C6-O7-C8 -66°; C6-O7-C8-O9 -74°", "relative_energy_kcal_per_mol": 1.28}

CCOc1cccc(C2CC2)c1

{"conformer": "1", "shape": "C1-C2-O3-C4 -180°; C2-O3-C4-C5 1°; C7-C8-C9-C10 146°", "relative_energy_kcal_per_mol": 0.00}
{"conformer": "2", "shape": "C1-C2-O3-C4 180°; C2-O3-C4-C5 180°; C7-C8-C9-C10 145°", "relative_energy_kcal_per_mol": 0.05}
{"conformer": "3", "shape": "C1-C2-O3-C4 -180°; C2-O3-C4-C5 179°; C7-C8-C9-C10 -125°", "relative_energy_kcal_per_mol": 1.01}
{"conformer": "4", "shape": "C1-C2-O3-C4 180°; C2-O3-C4-C5 0°; C7-C8-C9-C10 56°", "relative_energy_kcal_per_mol": 1.06}
{"conformer": "5", "shape": "C1-C2-O3-C4 78°; C2-O3-C4-C5 4°; C7-C8-C9-C10 -145°", "relative_energy_kcal_per_mol": 1.17}

C[P@](CS(N)(=O)=O)O[C@H](c1ccccc1)c1cccc2snnc12

{"conformer": "1", "shape": "C1-P2-C3-S4 158°; P2-C3-S4-N5 57°; C3-S4-N5-H30 -98°; C1-P2-O8-C9 -154°; P2-O8-C9-C10 179°; hydrogen bond N5-H···N23 2.16 Å", "relative_energy_kcal_per_mol": 0.00}
{"conformer": "2", "shape": "C1-P2-C3-S4 -177°; P2-C3-S4-N5 -46°; C3-S4-N5-H30 64°; C1-P2-O8-C9 -110°; P2-O8-C9-C10 -49°", "relative_energy_kcal_per_mol": 0.02}
{"conformer": "3", "shape": "C1-P2-C3-S4 91°; P2-C3-S4-N5 -175°; C3-S4-N5-H30 -116°; C1-P2-O8-C9 -160°; P2-O8-C9-C10 -74°", "relative_energy_kcal_per_mol": 0.73}
{"conformer": "4", "shape": "C1-P2-C3-S4 74°; P2-C3-S4-N5 172°; C3-S4-N5-H30 -112°; C1-P2-O8-C9 -160°; P2-O8-C9-C10 -74°", "relative_energy_kcal_per_mol": 1.04}
{"conformer": "5", "shape": "C1-P2-C3-S4 -171°; P2-C3-S4-N5 76°; C3-S4-N5-H30 -101°; C1-P2-O8-C9 41°; P2-O8-C9-C10 -88°", "relative_energy_kcal_per_mol": 1.32}

OCC[C@H]1CCCCCN1

{"conformer": "1", "shape": "H11-O1-C2-C3 -43°; O1-C2-C3-C4 68°; C2-C3-C4-C5 170°; hydrogen bond O1-H···N10 1.96 Å", "relative_energy_kcal_per_mol": 0.00}
{"conformer": "2", "shape": "H11-O1-C2-C3 70°; O1-C2-C3-C4 -45°; C2-C3-C4-C5 -170°; hydrogen bond O1-H···N10 2.30 Å", "relative_energy_kcal_per_mol": 2.34}
{"conformer": "3", "shape": "H11-O1-C2-C3 179°; O1-C2-C3-C4 59°; C2-C3-C4-C5 55°", "relative_energy_kcal_per_mol": 2.83}
{"conformer": "4", "shape": "H11-O1-C2-C3 177°; O1-C2-C3-C4 172°; C2-C3-C4-C5 57°", "relative_energy_kcal_per_mol": 3.41}
{"conformer": "5", "shape": "H11-O1-C2-C3 64°; O1-C2-C3-C4 172°; C2-C3-C4-C5 57°", "relative_energy_kcal_per_mol": 3.51}